**Proton affinities (calculated, isolated molecules, 298.15 K, from a machine-learned potential, ±0.5 kcal/mol)**

CN(C)CC(N)Cc1ccccc1:

{"ion_formed": "C[NH+](C)CC(N)Cc1ccccc1", "atom": "N", "proton_affinity_kcal_per_mol": 239.9}
{"ion_formed": "CN(C)CC([NH3+])Cc1ccccc1", "atom": "N", "proton_affinity_kcal_per_mol": 233.5}

COC(=O)CC(N)CBr:

{"ion_formed": "COC(=O)CC([NH3+])CBr", "atom": "N", "proton_affinity_kcal_per_mol": 224.3}